**Bond lengths and angles (computed, isolated molecules, atoms numbered as in the SMILES, hydrogens last)**

**CCOC[Si@@](C)(CNC)[C@@]1(Cl)CCC[C@@H]2N[C@H](Cl)N[C@]21Cl**

| bond | length (Å) |
| --- | --- |
| C1-C2 | 1.509 |
| C2-O3 | 1.417 |
| O3-C4 | 1.416 |
| C4-Si5 | 1.895 |
| Si5-C6 | 1.858 |
| Si5-C7 | 1.888 |
| C7-N8 | 1.459 |
| N8-C9 | 1.454 |
| Si5-C10 | 1.929 |
| C10-Cl11 | 1.812 |
| C10-C12 | 1.551 |
| C12-C13 | 1.531 |
| C13-C14 | 1.545 |
| C14-C15 | 1.514 |
| C15-N16 | 1.459 |
| N16-C17 | 1.456 |
| C17-Cl18 | 1.810 |
| C17-N19 | 1.450 |
| N19-C20 | 1.419 |
| C20-Cl21 | 1.843 |
| C20-C10 | 1.535 |
| C20-C15 | 1.530 |
| C1-H22 | 1.089 |
| C1-H23 | 1.089 |
| C1-H24 | 1.089 |
| C2-H25 | 1.096 |
| C2-H26 | 1.097 |
| C4-H27 | 1.102 |
| C4-H28 | 1.101 |
| C6-H29 | 1.090 |
| C6-H30 | 1.088 |
| C6-H31 | 1.091 |
| C7-H32 | 1.097 |
| C7-H33 | 1.103 |
| N8-H34 | 1.011 |
| C9-H35 | 1.099 |
| C9-H36 | 1.088 |
| C9-H37 | 1.090 |
| C12-H38 | 1.095 |
| C12-H39 | 1.088 |
| C13-H40 | 1.090 |
| C13-H41 | 1.088 |
| C14-H42 | 1.090 |
| C14-H43 | 1.090 |
| C15-H44 | 1.091 |
| N16-H45 | 1.014 |
| C17-H46 | 1.084 |
| N19-H47 | 1.009 |

| angle | value (degrees) |
| --- | --- |
| C1-C2-O3 | 108.3 |
| C2-O3-C4 | 111.9 |
| O3-C4-Si5 | 114.6 |
| C4-Si5-C6 | 111.1 |
| C4-Si5-C7 | 102.0 |
| C4-Si5-C10 | 112.4 |
| C6-Si5-C7 | 110.0 |
| C6-Si5-C10 | 114.0 |
| C7-Si5-C10 | 106.5 |
| Si5-C7-N8 | 114.0 |
| C7-N8-C9 | 112.0 |
| Si5-C10-Cl11 | 103.4 |
| Si5-C10-C12 | 110.7 |
| Si5-C10-C20 | 112.0 |

**CCOC[Si@@](C)(CS)[C@@H]1C[C@@]1(Cl)Br**

| bond | length (Å) |
| --- | --- |
| C1-C2 | 1.508 |
| C2-O3 | 1.417 |
| O3-C4 | 1.423 |
| C4-Si5 | 1.884 |
| Si5-C6 | 1.862 |
| Si5-C7 | 1.875 |
| C7-S8 | 1.820 |
| Si5-C9 | 1.870 |
| C9-C10 | 1.532 |
| C10-C11 | 1.483 |
| C11-Cl12 | 1.756 |
| C11-Br13 | 1.913 |
| C11-C9 | 1.493 |
| C1-H14 | 1.088 |
| C1-H15 | 1.089 |
| C1-H16 | 1.088 |
| C2-H17 | 1.096 |
| C2-H18 | 1.096 |
| C4-H19 | 1.098 |
| C4-H20 | 1.097 |
| C6-H21 | 1.091 |
| C6-H22 | 1.091 |
| C6-H23 | 1.090 |
| C7-H24 | 1.089 |
| C7-H25 | 1.092 |
| S8-H26 | 1.338 |
| C9-H27 | 1.085 |
| C10-H28 | 1.081 |
| C10-H29 | 1.079 |

| angle | value (degrees) |
| --- | --- |
| C1-C2-O3 | 108.4 |
| C2-O3-C4 | 112.2 |
| O3-C4-Si5 | 107.1 |
| C4-Si5-C6 | 111.0 |
| C4-Si5-C7 | 108.1 |
| C4-Si5-C9 | 109.3 |
| C6-Si5-C7 | 109.2 |
| C6-Si5-C9 | 112.5 |
| C7-Si5-C9 | 106.5 |
| Si5-C7-S8 | 112.6 |
| Si5-C9-C10 | 122.2 |
| Si5-C9-C11 | 124.2 |
| C10-C9-C11 | 58.7 |
| C9-C10-C11 | 59.4 |

**CCOC[Si@@](C)(CS)[C@H]1C[C@@]1(Cl)Br**

| bond | length (Å) |
| --- | --- |
| C1-C2 | 1.508 |
| C2-O3 | 1.417 |
| O3-C4 | 1.421 |
| C4-Si5 | 1.887 |
| Si5-C6 | 1.865 |
| Si5-C7 | 1.872 |
| C7-S8 | 1.820 |
| Si5-C9 | 1.866 |
| C9-C10 | 1.532 |
| C10-C11 | 1.484 |
| C11-Cl12 | 1.748 |
| C11-Br13 | 1.920 |
| C11-C9 | 1.492 |
| C1-H14 | 1.088 |
| C1-H15 | 1.089 |
| C1-H16 | 1.088 |
| C2-H17 | 1.096 |
| C2-H18 | 1.096 |
| C4-H19 | 1.100 |
| C4-H20 | 1.100 |
| C6-H21 | 1.092 |
| C6-H22 | 1.091 |
| C6-H23 | 1.089 |
| C7-H24 | 1.091 |
| C7-H25 | 1.091 |
| S8-H26 | 1.339 |
| C9-H27 | 1.085 |
| C10-H28 | 1.081 |
| C10-H29 | 1.080 |

| angle | value (degrees) |
| --- | --- |
| C1-C2-O3 | 108.4 |
| C2-O3-C4 | 112.4 |
| O3-C4-Si5 | 110.0 |
| C4-Si5-C6 | 106.8 |
| C4-Si5-C7 | 109.7 |
| C4-Si5-C9 | 105.7 |
| C6-Si5-C7 | 111.0 |
| C6-Si5-C9 | 113.1 |
| C7-Si5-C9 | 110.4 |
| Si5-C7-S8 | 113.4 |
| Si5-C9-C10 | 122.5 |
| Si5-C9-C11 | 125.8 |
| C10-C9-C11 | 58.8 |
| C9-C10-C11 | 59.3 |

**CCOC[Si@@](C)(CS)[C@H]1C[C@]1(Cl)Br**

| bond | length (Å) |
| --- | --- |
| C1-C2 | 1.508 |
| C2-O3 | 1.415 |
| O3-C4 | 1.420 |
| C4-Si5 | 1.881 |
| Si5-C6 | 1.859 |
| Si5-C7 | 1.876 |
| C7-S8 | 1.815 |
| Si5-C9 | 1.872 |
| C9-C10 | 1.532 |
| C10-C11 | 1.483 |
| C11-Cl12 | 1.755 |
| C11-Br13 | 1.911 |
| C11-C9 | 1.495 |
| C1-H14 | 1.088 |
| C1-H15 | 1.089 |
| C1-H16 | 1.088 |
| C2-H17 | 1.096 |
| C2-H18 | 1.096 |
| C4-H19 | 1.099 |
| C4-H20 | 1.099 |
| C6-H21 | 1.089 |
| C6-H22 | 1.091 |
| C6-H23 | 1.091 |
| C7-H24 | 1.090 |
| C7-H25 | 1.089 |
| S8-H26 | 1.338 |
| C9-H27 | 1.085 |
| C10-H28 | 1.079 |
| C10-H29 | 1.081 |

| angle | value (degrees) |
| --- | --- |
| C1-C2-O3 | 108.5 |
| C2-O3-C4 | 112.2 |
| O3-C4-Si5 | 107.4 |
| C4-Si5-C6 | 109.8 |
| C4-Si5-C7 | 107.6 |
| C4-Si5-C9 | 105.6 |
| C6-Si5-C7 | 110.6 |
| C6-Si5-C9 | 112.9 |
| C7-Si5-C9 | 110.1 |
| Si5-C7-S8 | 109.3 |
| Si5-C9-C10 | 122.4 |
| Si5-C9-C11 | 123.9 |
| C10-C9-C11 | 58.6 |
| C9-C10-C11 | 59.4 |